Conformers of C=C[C@@H](OC(=O)Cc1ccc(C)cc1)C(C)(C)C, calculated (gas phase, atoms numbered as in the SMILES, hydrogens last, ±0.4 kJ/mol)

conformer: shape | energy above the lowest (kJ/mol)
1: C1-C2-C3-O4 122°; C2-C3-O4-C5 -118°; C3-O4-C5-O6 5°; O4-C5-C7-C8 76°; C5-C7-C8-C9 -99° | 0.00
2: C1-C2-C3-O4 -4°; C2-C3-O4-C5 -125°; C3-O4-C5-O6 4°; O4-C5-C7-C8 73°; C5-C7-C8-C9 86° | 0.48
3: C1-C2-C3-O4 115°; C2-C3-O4-C5 -94°; C3-O4-C5-O6 3°; O4-C5-C7-C8 73°; C5-C7-C8-C9 76° | 0.72
4: C1-C2-C3-O4 118°; C2-C3-O4-C5 -82°; C3-O4-C5-O6 -9°; O4-C5-C7-C8 -76°; C5-C7-C8-C9 97° | 3.23
5: C1-C2-C3-O4 125°; C2-C3-O4-C5 -118°; C3-O4-C5-O6 -4°; O4-C5-C7-C8 -83°; C5-C7-C8-C9 86° | 5.37